# Computed electron affinities of radicals (gas phase, 298.15 K, ±2 kJ/mol)

| radical | anion | electron affinity (kJ/mol) |
| --- | --- | --- |
| [CH2]C(=O)Oc1ccc(C(F)(F)F)[nH]1 | [CH2-]C(=O)Oc1ccc(C(F)(F)F)[nH]1 | 260.1 |
| CC(=O)OC1=CC=C(C(F)(F)F)[N]1 | CC(=O)Oc1ccc(C(F)(F)F)[n-]1 | 303.4 |
| [C]#CCNS(=O)(=O)CC1CC1 | [C-]#CCNS(=O)(=O)CC1CC1 | 353.6 |
| C#CC[N]S(=O)(=O)CC1CC1 | C#CC[N-]S(=O)(=O)CC1CC1 | 306.3 |
| C#CCNS(=O)(=O)[CH]C1CC1 | C#CCNS(=O)(=O)[CH-]C1CC1 | 203.3 |
| [CH2]S(=O)(=O)c1cocc1C=C | C=Cc1cocc1S([CH2-])(=O)=O | 236.7 |